**Computed enthalpies of isomers (isolated molecules, 298.15 K, ±1 kJ/mol)**

**C9H14F4S**

isomer	ΔH relative to the lowest isomer listed (kJ/mol)
F[C@H]1[C@H](S)CCCCC[C@H]1C(F)(F)F	0
F[C@H]1[C@@H](S)CCCCC[C@@H]1C(F)(F)F	6
F[C@@H]1[C@@H](C(F)(F)F)CCCCC[C@H]1S	7
F[C@H]1[C@@H](C(F)(F)F)CCCCC[C@H]1S	11

**C7H15N7O**

isomer	ΔH relative to the lowest isomer listed (kJ/mol)
CN(c1nnon1)[C@H]1CNC[C@H](NN)C1	0
CN(c1nnon1)[C@H]1CNC[C@@H](NN)C1	3